**Computed electron affinities of radicals (isolated molecules, 298.15 K, ±2 kJ/mol)**

{"radical": "[NH]CC1COC(Cc2ccccc2)C1", "anion": "[NH-]CC1COC(Cc2ccccc2)C1", "electron_affinity_kj_per_mol": 125}